**Geometry (computed, isolated molecules, Å, at the energy minimum)**

31
C10H18N2S
C 2.1819 -2.0073 1.1047
C 0.8043 -1.6779 0.6211
H -0.2854 -3.4047 -0.1600
C 0.6552 -0.2554 0.0798
H 1.1848 2.4721 -0.5987
C 0.2451 -2.5319 -0.5363
C -1.0392 0.9770 -1.3519
H -1.9357 1.4635 1.0990
C -0.6739 -1.5936 -1.3603
S 0.8183 1.0589 1.3027
H -2.0333 0.9131 -1.7968
C 2.8957 -3.0845 0.7788
H 0.1234 -1.7525 1.4779
C 0.4062 2.4074 0.1638
H -0.2403 -1.4081 -2.3448
C -0.7221 -0.2846 -0.5674
H 3.8834 -3.2360 1.1891
H 2.6107 -1.2885 1.7961
H -1.1255 3.1125 -1.1321
N -2.0740 2.2383 0.4584
H -1.5753 3.3605 2.0737
H 2.5202 -3.8432 0.1065
C -0.9696 2.2413 -0.4928
H 1.4143 -0.0864 -0.6943
H -1.6673 -2.0100 -1.5185
N -2.0838 3.4652 1.2017
H -3.0468 3.6585 1.4373
H 1.0635 -2.8947 -1.1566
H -0.3170 1.0708 -2.1692
H -1.4506 -0.4060 0.2418
H 0.4327 3.3261 0.7472

Structure: C=C[C@@H]1CC[C@@H]2C[C@@H](NN)CS[C@H]21